# Deprotonation enthalpies, computed (gas phase, 298.15 K, ±3 kJ/mol)

## CC(=O)Nc1cccc(OCC(=O)O)c1

{"ion_formed": "CC(=O)Nc1cccc(OCC(=O)[O-])c1", "atom": "O", "deprotonation_enthalpy_kj_per_mol": 1391.2}
{"ion_formed": "CC(=O)[N-]c1cccc(OCC(=O)O)c1", "atom": "N", "deprotonation_enthalpy_kj_per_mol": 1423.4}
{"ion_formed": "CC(=O)Nc1cccc(O[CH-]C(=O)O)c1", "atom": "C", "deprotonation_enthalpy_kj_per_mol": 1491.9}
{"ion_formed": "[CH2-]C(=O)Nc1cccc(OCC(=O)O)c1", "atom": "C", "deprotonation_enthalpy_kj_per_mol": 1504.8}

## CC(=O)Nc1cccc(OCC(C)C)c1

{"ion_formed": "CC(=O)[N-]c1cccc(OCC(C)C)c1", "atom": "N", "deprotonation_enthalpy_kj_per_mol": 1453.5}
{"ion_formed": "[CH2-]C(=O)Nc1cccc(OCC(C)C)c1", "atom": "C", "deprotonation_enthalpy_kj_per_mol": 1529.3}